# Reaction enthalpies from bond strengths, computed (isolated molecules, 298.15 K, bond dissociation enthalpies in kcal/mol, from a machine-learned potential, ±0.5 kcal/mol)

C=CCNC(=O)OC + BrBr (bromine) -> COC(=O)NCBr + C=CBr
Broken: C-C in C=CCNC(=O)OC 94.0, Br-Br in BrBr (bromine) 46.0
Formed: C-Br in COC(=O)NCBr 65.3, C-Br in C=CBr 79.8
ΔH = 140.0 - 145.1 = -5.1 kcal/mol

C=CCNC(=O)OCO + C (methane) -> C=CCNC(=O)OCOC + [H][H] (hydrogen)
Broken: O-H in C=CCNC(=O)OCO 107.6, C-H in C (methane) 104.7
Formed: O-C in C=CCNC(=O)OCOC 82.9, H-H in [H][H] (hydrogen) 104.1
ΔH = 212.3 - 187.0 = 25.3 kcal/mol

CCCOC(=O)NC + CCl (chloromethane) -> CC (ethane) + CNC(=O)OCCCl
Broken: C-C in CCCOC(=O)NC 90.7, C-Cl in CCl (chloromethane) 83.6
Formed: C-C in CC (ethane) 90.0, C-Cl in CNC(=O)OCCCl 85.2
ΔH = 174.3 - 175.2 = -0.9 kcal/mol